Bond lengths and angles of O[C@H](c1cnnc2c1OC[C@H](S)C2)[C@]1(Cl)CCCO1, computed (gas phase, atoms numbered as in the SMILES, hydrogens last)

bond: length (Å)
O1-C2: 1.414
C2-C3: 1.501
C3:C4: 1.394
C4:N5: 1.330
N5:N6: 1.330
N6:C7: 1.329
C7:C8: 1.404
C8-O9: 1.349
O9-C10: 1.432
C10-C11: 1.516
C11-S12: 1.809
C11-C13: 1.520
C2-C14: 1.535
C14-Cl15: 1.825
C14-C16: 1.518
C16-C17: 1.527
C17-C18: 1.531
C18-O19: 1.443
C8:C3: 1.384
O19-C14: 1.386
C13-C7: 1.504

angle: value (degrees)
O1-C2-C3: 107.9
O1-C2-C14: 108.6
C3-C2-C14: 112.6
C2-C3-C4: 121.6
C2-C3-C8: 122.6
C4-C3-C8: 115.8
C3-C4-N5: 124.8
C4-N5-N6: 118.6
N5-N6-C7: 120.6
N6-C7-C8: 122.5
N6-C7-C13: 116.8
C8-C7-C13: 120.7
C7-C8-O9: 123.3
C7-C8-C3: 117.6